# Bonds broken and formed (calculated, isolated molecules, 298.15 K, bond dissociation enthalpies in kJ/mol, ±2 kJ/mol)

CC(=O)NN1CC(C)CC1=O + CCl (chloromethane) → C (methane) + CC(=O)NN1CC(CCl)CC1=O: ΔH -17.4 kJ/mol
  broken: H-C in CC(=O)NN1CC(C)CC1=O 426.2, C-Cl in CCl (chloromethane) 349.7
  formed: H-C in C (methane) 438.0, C-Cl in CC(=O)NN1CC(CCl)CC1=O 355.3